Computed vibrations of C[C@H](CO)[S@@](C)=O, C4H10O2S (gas phase, harmonic)

Vibrational wavenumbers, cm⁻¹: 60, 166, 197, 226, 251, 270, 279, 335, 342, 459, 501, 614, 644, 710, 896, 940, 948, 955, 1070, 1073, 1095, 1122, 1155, 1225, 1305, 1319, 1337, 1395, 1415, 1457, 1471, 1477, 1506, 1510, 1516, 2996, 3039, 3054, 3062, 3072, 3116, 3124, 3160, 3162, 3686
Zero-point energy: 375.1 kJ/mol
Entropy at 298.15 K (vibrations below 60 cm^-1 counted as 60): 377.9 J/(mol K)
Rotational constants (GHz): 2.516, 2.110, 1.431